Reaction enthalpies from bond strengths, calculated (gas phase, 298.15 K, bond dissociation enthalpies in kJ/mol, from a machine-learned potential, ±2 kJ/mol)

COCCc1nnon1 + CCl (chloromethane) -> C (methane) + ClCOCCc1nnon1
Broken: H-C in COCCc1nnon1 406, C-Cl in CCl (chloromethane) 350
Formed: H-C in C (methane) 438, C-Cl in ClCOCCc1nnon1 350
ΔH = 756 - 788 = -32 kJ/mol